Electron affinities of radicals (computed, isolated molecules, 298.15 K, from a machine-learned potential, ±0.02 eV)

| radical | anion | electron affinity (eV) |
| --- | --- | --- |
| CC(C)CC([O])[SiH3] | CC(C)CC([O-])[SiH3] | 1.951 |
| O=[N+]([O-])c1ccc(C=C[S])cc1 | O=[N+]([O-])c1ccc(C=C[S-])cc1 | 2.987 |